Calculated conformers (isolated molecules, atoms numbered as in the SMILES, hydrogens last, from a machine-learned potential, ±0.1 kcal/mol)

**C[C@H](Sc1ccn(C(F)(F)F)n1)[C@H](C(=O)c1nn[nH]n1)C(C)(C)C**

conformer: shape | relative energy (kcal/mol)
- 1: C1-C2-S3-C4 165°; C2-S3-C4-C5 165°; C6-N7-C8-F9 -118°; C1-C2-C13-C14 66°; C2-C13-C14-O15 -65° | 0.00
- 2: C1-C2-S3-C4 -68°; C2-S3-C4-C5 176°; C6-N7-C8-F9 -144°; C1-C2-C13-C14 22°; C2-C13-C14-O15 -53° | 0.68
- 3: C1-C2-S3-C4 -65°; C2-S3-C4-C5 173°; C6-N7-C8-F9 -109°; C1-C2-C13-C14 -59°; C2-C13-C14-O15 -52° | 1.91
- 4: C1-C2-S3-C4 73°; C2-S3-C4-C5 -171°; C6-N7-C8-F9 -9°; C1-C2-C13-C14 30°; C2-C13-C14-O15 -92° | 2.05

**C[C@H](Sc1ccn(C(F)(F)F)n1)[C@@H](C(=O)c1nn[nH]n1)C(C)(C)C**

- 1: C1-C2-S3-C4 80°; C2-S3-C4-C5 -176°; C6-N7-C8-F9 6°; C1-C2-C13-C14 70°; C2-C13-C14-O15 57° | 0.00
- 2: C1-C2-S3-C4 81°; C2-S3-C4-C5 177°; C6-N7-C8-F9 128°; C1-C2-C13-C14 -177°; C2-C13-C14-O15 55° | 0.54
- 3: C1-C2-S3-C4 81°; C2-S3-C4-C5 -174°; C6-N7-C8-F9 130°; C1-C2-C13-C14 63°; C2-C13-C14-O15 54° | 0.71
- 4: C1-C2-S3-C4 82°; C2-S3-C4-C5 -176°; C6-N7-C8-F9 -2°; C1-C2-C13-C14 66°; C2-C13-C14-O15 56° | 0.75
- 5: C1-C2-S3-C4 96°; C2-S3-C4-C5 64°; C6-N7-C8-F9 117°; C1-C2-C13-C14 -178°; C2-C13-C14-O15 53° | 0.89

**CN(C)[C@]12CC[C@H](S(=O)(=O)c3nnco3)CCC[C@H]1COCO2**

- 1: C1-N2-C4-C5 -55°; C6-C7-S8-O9 52°; C7-S8-C11-N12 -19°; N2 on C4 axial; C5 on C4 equatorial; C18 on C19 axial | 0.00
- 2: C1-N2-C4-C5 76°; C6-C7-S8-O9 -81°; C7-S8-C11-N12 -22°; N2 on C4 axial; C5 on C4 equatorial; C18 on C19 axial | 0.62
- 3: C1-N2-C4-C5 68°; C6-C7-S8-O9 -81°; C7-S8-C11-N12 93°; N2 on C4 axial; C5 on C4 equatorial; C18 on C19 axial | 3.36
- 4: C1-N2-C4-C5 -53°; C6-C7-S8-O9 59°; C7-S8-C11-N12 104°; N2 on C4 axial; C5 on C4 equatorial; C18 on C19 axial | 3.57
- 5: C1-N2-C4-C5 -75°; C6-C7-S8-O9 -179°; C7-S8-C11-N12 16°; N2 on C4 axial; C5 on C4 equatorial; C18 on C19 axial | 4.09

**CN(C)[C@]12CC[C@H](S(=O)(=O)c3nnco3)CCC[C@@H]1COCO2**

- 1: C1-N2-C4-C5 -70°; C6-C7-S8-O9 -179°; C7-S8-C11-N12 17°; N2 on C4 axial; C5 on C4 equatorial; C18 on C19 equatorial | 0.00
- 2: C1-N2-C4-C5 -69°; C6-C7-S8-O9 64°; C7-S8-C11-N12 -82°; N2 on C4 axial; C5 on C4 equatorial; C18 on C19 equatorial | 1.10
- 3: C1-N2-C4-C5 79°; C6-C7-S8-O9 -83°; C7-S8-C11-N12 -19°; N2 on C4 axial; C5 on C4 equatorial; C18 on C19 equatorial | 1.10
- 4: C1-N2-C4-C5 79°; C6-C7-S8-O9 175°; C7-S8-C11-N12 -106°; N2 on C4 axial; C5 on C4 equatorial; C18 on C19 equatorial | 1.95
- 5: C1-N2-C4-C5 -178°; C6-C7-S8-O9 -179°; C7-S8-C11-N12 1° | 2.18

**CN(C)[C@]12CC[C@@H](S(=O)(=O)c3nnco3)CCC[C@H]1COCO2**

- 1: C1-N2-C4-C5 -55°; C6-C7-S8-O9 179°; C7-S8-C11-N12 -17°; N2 on C4 axial; C5 on C4 equatorial; C18 on C19 axial | 0.00
- 2: C1-N2-C4-C5 75°; C6-C7-S8-O9 -52°; C7-S8-C11-N12 14°; N2 on C4 axial; C5 on C4 equatorial; C18 on C19 axial | 1.17
- 3: C1-N2-C4-C5 -56°; C6-C7-S8-O9 -56°; C7-S8-C11-N12 99°; N2 on C4 axial; C5 on C4 equatorial; C18 on C19 axial | 1.39
- 4: C1-N2-C4-C5 75°; C6-C7-S8-O9 -68°; C7-S8-C11-N12 -101°; N2 on C4 axial; C5 on C4 equatorial; C18 on C19 axial | 1.87
- 5: C1-N2-C4-C5 56°; C6-C7-S8-O9 45°; C7-S8-C11-N12 -16°; N2 on C4 axial; C5 on C4 equatorial; C18 on C19 axial | 2.12

**CN(C)[C@]12CC[C@@H](S(=O)(=O)c3nnco3)CCC[C@@H]1COCO2**

- 1: C1-N2-C4-C5 -52°; C6-C7-S8-O9 179°; C7-S8-C11-N12 -23°; N2 on C4 axial; C5 on C4 equatorial; C18 on C19 equatorial | 0.00
- 2: C1-N2-C4-C5 79°; C6-C7-S8-O9 86°; C7-S8-C11-N12 17°; N2 on C4 axial; C5 on C4 equatorial; C18 on C19 equatorial | 2.06
- 3: C1-N2-C4-C5 173°; C6-C7-S8-O9 85°; C7-S8-C11-N12 17°; N2 on C4 axial; C5 on C4 equatorial; C18 on C19 equatorial | 2.56
- 4: C1-N2-C4-C5 176°; C6-C7-S8-O9 -179°; C7-S8-C11-N12 -27° | 2.91
- 5: C1-N2-C4-C5 79°; C6-C7-S8-O9 -47°; C7-S8-C11-N12 101°; N2 on C4 axial; C5 on C4 equatorial; C18 on C19 equatorial | 3.11